Conformers, computed (isolated molecules, atoms numbered as in the SMILES, hydrogens last, ±0.1 kcal/mol)

C=C(C)CC(=N)OCc1ccc(C)cc1:

conformer	shape	energy above the lowest (kcal/mol)
1	C1-C2-C4-C5 104°; C2-C4-C5-N6 -23°; C4-C5-O7-C8 172°; C5-O7-C8-C9 -84°; O7-C8-C9-C10 -78°	0.00
2	C1-C2-C4-C5 -104°; C2-C4-C5-N6 25°; C4-C5-O7-C8 -177°; C5-O7-C8-C9 180°; O7-C8-C9-C10 94°	0.17
3	C1-C2-C4-C5 -105°; C2-C4-C5-N6 25°; C4-C5-O7-C8 -177°; C5-O7-C8-C9 -180°; O7-C8-C9-C10 84°	0.18
4	C1-C2-C4-C5 -126°; C2-C4-C5-N6 -114°; C4-C5-O7-C8 -167°; C5-O7-C8-C9 79°; O7-C8-C9-C10 -107°	0.19
5	C1-C2-C4-C5 107°; C2-C4-C5-N6 -24°; C4-C5-O7-C8 177°; C5-O7-C8-C9 -178°; O7-C8-C9-C10 65°	0.23

C=C(C)CC(=N)OCc1ccc(F)cc1:

conformer	shape	energy above the lowest (kcal/mol)
1	C1-C2-C4-C5 -107°; C2-C4-C5-N6 30°; C4-C5-O7-C8 179°; C5-O7-C8-C9 -81°; O7-C8-C9-C10 -73°	0.00
2	C1-C2-C4-C5 104°; C2-C4-C5-N6 -22°; C4-C5-O7-C8 174°; C5-O7-C8-C9 -85°; O7-C8-C9-C10 -79°	0.07
3	C1-C2-C4-C5 -106°; C2-C4-C5-N6 26°; C4-C5-O7-C8 -175°; C5-O7-C8-C9 84°; O7-C8-C9-C10 -103°	0.07
4	C1-C2-C4-C5 104°; C2-C4-C5-N6 -24°; C4-C5-O7-C8 177°; C5-O7-C8-C9 -180°; O7-C8-C9-C10 93°	0.49
5	C1-C2-C4-C5 120°; C2-C4-C5-N6 116°; C4-C5-O7-C8 178°; C5-O7-C8-C9 -176°; O7-C8-C9-C10 59°	1.50